## Conformers of C#CC/C(=N/CCC(=O)O)OC (calculated, gas phase, atoms numbered as in the SMILES, hydrogens last, ±0.4 kJ/mol)

| conformer | shape | relative energy (kJ/mol) |
| --- | --- | --- |
| 1 | C2-C3-C4-N5 109°; C4-N5-C6-C7 169°; N5-C6-C7-C8 61°; C6-C7-C8-O9 135°; C7-C8-O10-H20 6°; hydrogen bond O10-H···N5 1.81 Å | 0.0 |
| 2 | C2-C3-C4-N5 110°; C4-N5-C6-C7 -164°; N5-C6-C7-C8 -61°; C6-C7-C8-O9 -137°; C7-C8-O10-H20 -6°; hydrogen bond O10-H···N5 1.81 Å | 0.0 |
| 3 | C2-C3-C4-N5 123°; C4-N5-C6-C7 -121°; N5-C6-C7-C8 68°; C6-C7-C8-O9 10°; C7-C8-O10-H20 -179° | 1.6 |